**Computed proton affinities (gas phase, 298.15 K, machine-learned potential, ±0.6 kcal/mol)**

**CC(=O)Nc1cccc2ccc(C=O)cc12**

{"ion_formed": "CC(=[OH+])Nc1cccc2ccc(C=O)cc12", "atom": "O", "proton_affinity_kcal_per_mol": 214.9}
{"ion_formed": "CC(=O)Nc1cccc2ccc(C=[OH+])cc12", "atom": "O", "proton_affinity_kcal_per_mol": 209.2}

**CC(=O)Nc1cccc2ccc(CN)cc12**

{"ion_formed": "CC(=O)Nc1cccc2ccc(C[NH3+])cc12", "atom": "N", "proton_affinity_kcal_per_mol": 231.5}
{"ion_formed": "CC(=[OH+])Nc1cccc2ccc(CN)cc12", "atom": "O", "proton_affinity_kcal_per_mol": 220.9}

**CC(=O)Nc1cccc2ccc(CO)cc12**

{"ion_formed": "CC(=[OH+])Nc1cccc2ccc(CO)cc12", "atom": "O", "proton_affinity_kcal_per_mol": 221.0}
{"ion_formed": "CC(=O)Nc1cccc2ccc(C[OH2+])cc12", "atom": "O", "proton_affinity_kcal_per_mol": 207.9}